Proton affinities of Sc1cc(-c2ccccc2)n[nH]1 (computed, gas phase, 298.15 K, ±0.5 kcal/mol):

ion formed	atom	proton affinity (kcal/mol)
Sc1cc(-c2ccccc2)[nH+][nH]1	N	218.6
[SH2+]c1cc(-c2ccccc2)n[nH]1	S	178.2